## Computed enthalpies of homolysis (gas phase, 298.15 K, some bonds left out, ±0.02 eV)

### C=CC(O)S(C)(=O)=O

bond: radicals formed | enthalpy of homolysis (eV)
C-C: vinyl radical, [CH]=C + CS(=O)(=O)[CH]O | 4.189
C-O: C=C[CH]S(C)(=O)=O + hydroxyl radical, [OH] | 3.626
C-S: C=C[CH]O + C[S](=O)=O | 2.347
C-S: C=CC(O)[S](=O)=O + methyl radical, [CH3] | 3.094
C-H: [CH]=CC(O)S(C)(=O)=O + hydrogen atom, [H] | 4.874
C-H: C=[C]C(O)S(C)(=O)=O + hydrogen atom, [H] | 4.837
C-H: C=C[C](O)S(C)(=O)=O + hydrogen atom, [H] | 3.549
C-H: [CH2]S(=O)(=O)C(O)C=C + hydrogen atom, [H] | 4.549

### C#CC(OCO)(c1cccnn1)C1CCCC1

C-C: [C]#C + OCO[C](c1cccnn1)C1CCCC1 | 4.585
C-O: C#C[C](c1cccnn1)C1CCCC1 + [O]CO | 2.798
C-O: C#CC([O])(c1cccnn1)C1CCCC1 + [CH2]O | 3.970
C-O: C#CC(O[CH2])(c1cccnn1)C1CCCC1 + hydroxyl radical, [OH] | 4.326
C-C: C#C[C](OCO)C1CCCC1 + [c]1cccnn1 | 3.678
C-C: C#C[C](OCO)c1cccnn1 + [CH]1CCCC1 | 2.804
C-H: [C]#CC(OCO)(c1cccnn1)C1CCCC1 + hydrogen atom, [H] | 5.768
C-H: C#CC(O[CH]O)(c1cccnn1)C1CCCC1 + hydrogen atom, [H] | 4.232
O-H: C#CC(OC[O])(c1cccnn1)C1CCCC1 + hydrogen atom, [H] | 4.638
C-H: C#CC(OCO)(c1[c]ccnn1)C1CCCC1 + hydrogen atom, [H] | 4.851
C-H: C#CC(OCO)(c1c[c]cnn1)C1CCCC1 + hydrogen atom, [H] | 4.852
C-H: C#CC(OCO)(c1cc[c]nn1)C1CCCC1 + hydrogen atom, [H] | 4.746
C-H: C#CC(OCO)([C]1CCCC1)c1cccnn1 + hydrogen atom, [H] | 4.195
C-H: C#CC(OCO)(c1cccnn1)C1[CH]CCC1 + hydrogen atom, [H] | 4.225
C-H: C#CC(OCO)(c1cccnn1)C1C[CH]CC1 + hydrogen atom, [H] | 4.244

### FCCC(Br)Oc1ccccc1

C-F: fluorine atom, [F] + [CH2]CC(Br)Oc1ccccc1 | 4.898
C-C: [CH2]F + [CH2]C(Br)Oc1ccccc1 | 3.938
C-C: [CH2]CF + Br[CH]Oc1ccccc1 | 3.934
C-Br: FCC[CH]Oc1ccccc1 + bromine atom, [Br] | 3.013
C-O: FCC[CH]Br + phenoxy radical, [O]c1ccccc1 | 2.958
C-O: [O]C(Br)CCF + phenyl radical, [c]1ccccc1 | 4.377
C-H: F[CH]CC(Br)Oc1ccccc1 + hydrogen atom, [H] | 4.338
C-H: FC[CH]C(Br)Oc1ccccc1 + hydrogen atom, [H] | 4.294
C-H: FCC[C](Br)Oc1ccccc1 + hydrogen atom, [H] | 4.200
C-H: FCCC(Br)Oc1[c]cccc1 + hydrogen atom, [H] | 4.895
C-H: FCCC(Br)Oc1c[c]ccc1 + hydrogen atom, [H] | 4.891
C-H: FCCC(Br)Oc1cc[c]cc1 + hydrogen atom, [H] | 4.932

### COCC1=CC(=O)OC1=O

C-O: methyl radical, [CH3] + [O]CC1=CC(=O)OC1=O | 3.715
C-O: methoxy radical, C[O] + [CH2]C1=CC(=O)OC1=O | 3.057
C-C: [CH2]OC + O=C1[C]=CC(=O)O1 | 4.692
C-H: [CH2]OCC1=CC(=O)OC1=O + hydrogen atom, [H] | 4.226
C-H: CO[CH]C1=CC(=O)OC1=O + hydrogen atom, [H] | 3.338
C-H: COCC1=[C]C(=O)OC1=O + hydrogen atom, [H] | 5.216

### O=C(O)C(=O)CC(F)(F)F

C-O: O=[C]C(=O)CC(F)(F)F + hydroxyl radical, [OH] | 4.708
C-C: O=[C]O + O=[C]CC(F)(F)F | 3.475
C-C: O=[C]C(=O)O + [CH2]C(F)(F)F | 3.723
C-C: [CH2]C(=O)C(=O)O + F[C](F)F | 3.848
C-F: O=C(O)C(=O)C[C](F)F + fluorine atom, [F] | 5.477
C-H: O=C(O)C(=O)[CH]C(F)(F)F + hydrogen atom, [H] | 4.223

### CC(C)c1cccc(C=CCBr)c1

C-C: methyl radical, [CH3] + C[CH]c1cccc(C=CCBr)c1 | 3.316
C-C: isopropyl radical, C[CH]C + BrCC=Cc1c[c]ccc1 | 4.374
C-C: CC(C)c1c[c]ccc1 + [CH]=CCBr | 5.091
C-C: [CH]=Cc1cccc(C(C)C)c1 + [CH2]Br | 4.391
C-Br: [CH2]C=Cc1cccc(C(C)C)c1 + bromine atom, [Br] | 2.257
C-H: [CH2]C(C)c1cccc(C=CCBr)c1 + hydrogen atom, [H] | 4.403
C-H: C[C](C)c1cccc(C=CCBr)c1 + hydrogen atom, [H] | 3.767
C-H: CC(C)c1[c]ccc(C=CCBr)c1 + hydrogen atom, [H] | 4.894
C-H: CC(C)c1c[c]cc(C=CCBr)c1 + hydrogen atom, [H] | 4.878
C-H: CC(C)c1cc[c]c(C=CCBr)c1 + hydrogen atom, [H] | 4.874
C-H: CC(C)c1cccc([C]=CCBr)c1 + hydrogen atom, [H] | 4.528
C-H: CC(C)c1cccc(C=[C]CBr)c1 + hydrogen atom, [H] | 4.652
C-H: CC(C)c1cccc(C=C[CH]Br)c1 + hydrogen atom, [H] | 3.569
C-H: CC(C)c1[c]c(C=CCBr)ccc1 + hydrogen atom, [H] | 4.832

### C=Cc1cnccc1C(C)=O

C-C: vinyl radical, [CH]=C + CC(=O)c1[c]cncc1 | 4.881
C-C: C=Cc1[c]ccnc1 + acetyl radical, C[C]=O | 4.008
C-H: [CH]=Cc1cnccc1C(C)=O + hydrogen atom, [H] | 4.816
C-H: C=[C]c1cnccc1C(C)=O + hydrogen atom, [H] | 4.366
C-H: C=Cc1[c]nccc1C(C)=O + hydrogen atom, [H] | 4.620
C-H: C=Cc1cn[c]cc1C(C)=O + hydrogen atom, [H] | 4.681
C-H: C=Cc1cnc[c]c1C(C)=O + hydrogen atom, [H] | 4.849
C-H: [CH2]C(=O)c1ccncc1C=C + hydrogen atom, [H] | 4.142